# Computed reaction enthalpies from bond strengths (gas phase, 298.15 K, bond dissociation enthalpies in kcal/mol, machine-learned potential, ±0.5 kcal/mol)

C#Cc1ccc(CC)cc1 + O → C#Cc1ccc(CO)cc1 + C: ΔH 10.9 kcal/mol
  broken: C-C in C#Cc1ccc(CC)cc1 76.5, O-H in O 118.6
  formed: C-O in C#Cc1ccc(CO)cc1 79.5, C-H in C 104.7